## Calculated bond dissociation enthalpies (isolated molecules, 298.15 K, ±2 kJ/mol)

### CC1=CC1C=O

| bond | radicals formed | bond dissociation enthalpy (kJ/mol) |
| --- | --- | --- |
| C-H | CC1=[C]C1C=O + hydrogen atom ([H]) | 456 |
| C-C | methyl radical ([CH3]) + O=CC1[C]=C1 | 435 |
| C-H | CC1=C[C]1C=O + hydrogen atom ([H]) | 381 |
| C-H | CC1=CC1[C]=O + hydrogen atom ([H]) | 375 |
| C-H | [CH2]C1=CC1C=O + hydrogen atom ([H]) | 369 |
| C-C | CC1=C[CH]1 + formyl radical ([CH]=O) | 366 |

### N#Cc1cccc(C=CCS)c1

| bond | radicals formed | bond dissociation enthalpy (kJ/mol) |
| --- | --- | --- |
| C-C | [C]#N + SCC=Cc1c[c]ccc1 | 559 |
| C-C | N#Cc1c[c]ccc1 + [CH]=CCS | 492 |
| C-H | N#Cc1[c]ccc(C=CCS)c1 + hydrogen atom ([H]) | 481 |
| C-H | N#Cc1[c]c(C=CCS)ccc1 + hydrogen atom ([H]) | 477 |
| C-H | N#Cc1c[c]cc(C=CCS)c1 + hydrogen atom ([H]) | 474 |
| C-H | N#Cc1cc[c]c(C=CCS)c1 + hydrogen atom ([H]) | 471 |
| C-H | N#Cc1cccc(C=[C]CS)c1 + hydrogen atom ([H]) | 451 |
| C-H | N#Cc1cccc([C]=CCS)c1 + hydrogen atom ([H]) | 438 |
| C-C | [CH]=Cc1cccc(C#N)c1 + [CH2]S | 399 |
| S-H | N#Cc1cccc(C=CC[S])c1 + hydrogen atom ([H]) | 367 |
| C-H | N#Cc1cccc(C=C[CH]S)c1 + hydrogen atom ([H]) | 328 |
| C-S | [CH2]C=Cc1cccc(C#N)c1 + sulfanyl radical ([SH]) | 235 |